Calculated molecules in contact (isolated molecules, best geometry found, against the relaxed molecules far apart, ±0.1 kcal/mol)

| pair | interaction energy (kcal/mol) |
| --- | --- |
| N#CCC(=O)O with Cl | -6.4 |

11
N#CCC(=O)O and Cl, interaction energy -6.4 kcal/mol
N -3.08 0.56 1.13
C -2.24 0.46 0.35
C -1.20 0.35 -0.67
C 0.15 -0.02 -0.09
O 0.37 -0.20 1.08
O 1.05 -0.11 -1.07
H -1.10 1.29 -1.21
H -1.48 -0.41 -1.40
H 1.91 -0.34 -0.67
Cl 3.41 -0.91 1.07
H 2.21 -0.68 1.48